## Enthalpies of isomers, computed (gas phase, 298.15 K)

### C7H11NO (±0.19 kcal/mol)

isomer,enthalpy above the lowest of these (kcal/mol)
C=C[C@@H]1N[C@@H]1CC(C)=O,0.0
C=C[C@@H]1N[C@H]1CC(C)=O,0.8

### C7H11NO3 (±0.2 kcal/mol)

isomer,enthalpy above the lowest of these (kcal/mol)
CN(/C=C/C(=O)O)C[C@@H]1CO1,0.0
CN(/C=C\C(=O)O)C[C@@H]1CO1,4.7

### C4H4F4S (±0.4 kcal/mol)

isomer,enthalpy above the lowest of these (kcal/mol)
FCC(=S)CC(F)(F)F,0.0
FC(F)CC(=S)C(F)F,7.1